# Calculated conformers (isolated molecules, atoms numbered as in the SMILES, hydrogens last, machine-learned potential, ±0.004 eV)

## C#CC[C@@H](Cc1ccc([N+](=O)[O-])cc1)OC(C)=O

{"conformer": "1", "shape": "C2-C3-C4-C5 -55°; C3-C4-C5-C6 -65°; C4-C5-C6-C7 101°; C8-C9-N10-O11 -179°; C3-C4-O15-C16 156°", "energy_above_the_lowest_ev": 0.000}
{"conformer": "2", "shape": "C2-C3-C4-C5 61°; C3-C4-C5-C6 56°; C4-C5-C6-C7 85°; C8-C9-N10-O11 -180°; C3-C4-O15-C16 80°", "energy_above_the_lowest_ev": 0.004}
{"conformer": "3", "shape": "C2-C3-C4-C5 -56°; C3-C4-C5-C6 -62°; C4-C5-C6-C7 -77°; C8-C9-N10-O11 -179°; C3-C4-O15-C16 78°", "energy_above_the_lowest_ev": 0.008}
{"conformer": "4", "shape": "C2-C3-C4-C5 64°; C3-C4-C5-C6 -175°; C4-C5-C6-C7 87°; C8-C9-N10-O11 -179°; C3-C4-O15-C16 84°", "energy_above_the_lowest_ev": 0.010}
{"conformer": "5", "shape": "C2-C3-C4-C5 -57°; C3-C4-C5-C6 -176°; C4-C5-C6-C7 88°; C8-C9-N10-O11 1°; C3-C4-O15-C16 80°", "energy_above_the_lowest_ev": 0.022}

## C#CC[C@@H](OC(C)=O)OC(F)(F)F

{"conformer": "1", "shape": "C2-C3-C4-O5 63°; C3-C4-O5-C6 -131°; C4-O5-C6-C7 -179°; C3-C4-O9-C10 159°; C4-O9-C10-F11 -58°", "energy_above_the_lowest_ev": 0.000}
{"conformer": "2", "shape": "C2-C3-C4-O5 66°; C3-C4-O5-C6 -154°; C4-O5-C6-C7 -178°; C3-C4-O9-C10 103°; C4-O9-C10-F11 63°", "energy_above_the_lowest_ev": 0.043}
{"conformer": "3", "shape": "C2-C3-C4-O5 -57°; C3-C4-O5-C6 -85°; C4-O5-C6-C7 -177°; C3-C4-O9-C10 149°; C4-O9-C10-F11 -65°", "energy_above_the_lowest_ev": 0.060}
{"conformer": "4", "shape": "C2-C3-C4-O5 -58°; C3-C4-O5-C6 -158°; C4-O5-C6-C7 -175°; C3-C4-O9-C10 98°; C4-O9-C10-F11 -59°", "energy_above_the_lowest_ev": 0.104}

## C#CC[C@@H](OC(C)=O)Oc1ccccc1

{"conformer": "1", "shape": "C2-C3-C4-O5 61°; C3-C4-O5-C6 -114°; C4-O5-C6-C7 178°; C3-C4-O9-C10 169°; C4-O9-C10-C11 176°", "energy_above_the_lowest_ev": 0.000}
{"conformer": "2", "shape": "C2-C3-C4-O5 178°; C3-C4-O5-C6 -99°; C4-O5-C6-C7 -176°; C3-C4-O9-C10 167°; C4-O9-C10-C11 -178°", "energy_above_the_lowest_ev": 0.027}
{"conformer": "3", "shape": "C2-C3-C4-O5 -55°; C3-C4-O5-C6 -86°; C4-O5-C6-C7 -178°; C3-C4-O9-C10 166°; C4-O9-C10-C11 2°", "energy_above_the_lowest_ev": 0.057}
{"conformer": "4", "shape": "C2-C3-C4-O5 67°; C3-C4-O5-C6 -159°; C4-O5-C6-C7 -177°; C3-C4-O9-C10 96°; C4-O9-C10-C11 61°", "energy_above_the_lowest_ev": 0.069}
{"conformer": "5", "shape": "C2-C3-C4-O5 71°; C3-C4-O5-C6 -159°; C4-O5-C6-C7 -178°; C3-C4-O9-C10 87°; C4-O9-C10-C11 175°", "energy_above_the_lowest_ev": 0.085}

## C#CC[C@@H](OC(C)=O)[N+](=O)[O-]

{"conformer": "1", "shape": "C2-C3-C4-O5 68°; C3-C4-O5-C6 -167°; C4-O5-C6-C7 -176°; C3-C4-N9-O10 -111°", "energy_above_the_lowest_ev": 0.000}
{"conformer": "2", "shape": "C2-C3-C4-O5 66°; C3-C4-O5-C6 -168°; C4-O5-C6-C7 -177°; C3-C4-N9-O10 -109°", "energy_above_the_lowest_ev": 0.001}
{"conformer": "3", "shape": "C2-C3-C4-O5 177°; C3-C4-O5-C6 -175°; C4-O5-C6-C7 -177°; C3-C4-N9-O10 92°", "energy_above_the_lowest_ev": 0.064}
{"conformer": "4", "shape": "C2-C3-C4-O5 -177°; C3-C4-O5-C6 -88°; C4-O5-C6-C7 -178°; C3-C4-N9-O10 135°", "energy_above_the_lowest_ev": 0.131}

## C#CC[C@@H](OC(C)=O)c1ccc(C#N)cc1

{"conformer": "1", "shape": "C2-C3-C4-O5 178°; C3-C4-O5-C6 -161°; C4-O5-C6-C7 -177°; C3-C4-C9-C10 112°", "energy_above_the_lowest_ev": 0.000}
{"conformer": "2", "shape": "C2-C3-C4-O5 -58°; C3-C4-O5-C6 -79°; C4-O5-C6-C7 180°; C3-C4-C9-C10 87°", "energy_above_the_lowest_ev": 0.010}
{"conformer": "3", "shape": "C2-C3-C4-O5 64°; C3-C4-O5-C6 -158°; C4-O5-C6-C7 -179°; C3-C4-C9-C10 -62°", "energy_above_the_lowest_ev": 0.013}
{"conformer": "4", "shape": "C2-C3-C4-O5 -61°; C3-C4-O5-C6 -79°; C4-O5-C6-C7 179°; C3-C4-C9-C10 20°", "energy_above_the_lowest_ev": 0.073}
{"conformer": "5", "shape": "C2-C3-C4-O5 55°; C3-C4-O5-C6 63°; C4-O5-C6-C7 -180°; C3-C4-C9-C10 155°", "energy_above_the_lowest_ev": 0.140}

## C#CC[C@@H](OC(C)=O)c1ccc(C(F)(F)F)cc1

{"conformer": "1", "shape": "C2-C3-C4-O5 177°; C3-C4-O5-C6 -160°; C4-O5-C6-C7 -176°; C3-C4-C9-C10 -70°; C11-C12-C13-F14 174°", "energy_above_the_lowest_ev": 0.000}
{"conformer": "2", "shape": "C2-C3-C4-O5 65°; C3-C4-O5-C6 -158°; C4-O5-C6-C7 -179°; C3-C4-C9-C10 108°; C11-C12-C13-F14 95°", "energy_above_the_lowest_ev": 0.007}
{"conformer": "3", "shape": "C2-C3-C4-O5 -57°; C3-C4-O5-C6 -78°; C4-O5-C6-C7 178°; C3-C4-C9-C10 -90°; C11-C12-C13-F14 56°", "energy_above_the_lowest_ev": 0.009}
{"conformer": "4", "shape": "C2-C3-C4-O5 -58°; C3-C4-O5-C6 -78°; C4-O5-C6-C7 180°; C3-C4-C9-C10 88°; C11-C12-C13-F14 147°", "energy_above_the_lowest_ev": 0.009}